# Calculated bond strengths (isolated molecules, 298.15 K, ±2 kJ/mol)

## O=CC1C=CC=CC1=O

bond: radicals formed | bond dissociation enthalpy (kJ/mol)
- C-C: formyl radical, [CH]=O + O=C1[CH]C=CC=C1 | 215
- C-H: O=[C]C1C=CC=CC1=O + hydrogen atom, [H] | 382
- C-H: O=C[C]1C=CC=CC1=O + hydrogen atom, [H] | 277
- C-H: O=CC1[C]=CC=CC1=O + hydrogen atom, [H] | 468
- C-H: O=CC1C=[C]C=CC1=O + hydrogen atom, [H] | 471
- C-H: O=CC1C=C[C]=CC1=O + hydrogen atom, [H] | 462
- C-H: O=CC1C=CC=[C]C1=O + hydrogen atom, [H] | 478

## C#CC1CC=CC(=O)C1

- C-C: [C]#C + O=C1C=CC[CH]C1 | 515
- C-H: [C]#CC1CC=CC(=O)C1 + hydrogen atom, [H] | 559
- C-H: C#C[C]1CC=CC(=O)C1 + hydrogen atom, [H] | 364
- C-H: C#CC1[CH]C=CC(=O)C1 + hydrogen atom, [H] | 352
- C-H: C#CC1C[C]=CC(=O)C1 + hydrogen atom, [H] | 454
- C-H: C#CC1CC=[C]C(=O)C1 + hydrogen atom, [H] | 474
- C-H: C#CC1[CH]C(=O)C=CC1 + hydrogen atom, [H] | 394

## CC1CC=CC(=O)C1

- C-C: methyl radical, [CH3] + O=C1C=CC[CH]C1 | 372
- C-H: [CH2]C1CC=CC(=O)C1 + hydrogen atom, [H] | 427
- C-H: C[C]1CC=CC(=O)C1 + hydrogen atom, [H] | 405
- C-H: CC1[CH]C=CC(=O)C1 + hydrogen atom, [H] | 349
- C-H: CC1C[C]=CC(=O)C1 + hydrogen atom, [H] | 453
- C-H: CC1CC=[C]C(=O)C1 + hydrogen atom, [H] | 473
- C-H: CC1[CH]C(=O)C=CC1 + hydrogen atom, [H] | 390